## Geometry of CC(=O)c1cc(Cl)cc([C@@H](O)C2(OCCNO)CC2)c1, C14H18ClNO4 (calculated, isolated molecules, Å, at the energy minimum)

Rotational constants (GHz): 0.371, 0.232, 0.194

38
CC(=O)c1cc(Cl)cc([C@@H](O)C2(OCCNO)CC2)c1 C14H18ClNO4
O -0.168 -4.645 -1.069
C -0.025 -3.454 -1.253
C -0.062 3.075 -1.476
H 3.010 1.618 2.402
O 0.584 0.815 2.911
H -2.794 0.004 1.763
H 0.705 1.523 -2.866
H -1.119 1.574 -2.755
C 1.797 2.031 0.677
H 1.055 2.622 1.210
H -0.774 1.565 1.848
C -1.273 1.319 -0.024
C -0.795 -2.464 -0.435
C 2.501 1.068 1.612
H 3.245 0.495 1.057
H 0.876 3.608 -1.516
C -0.050 1.735 -0.813
H 2.525 2.711 0.226
H 1.399 -3.780 -2.789
C -1.654 -2.954 0.549
C -0.168 1.815 -2.303
N 1.621 0.081 2.222
O 1.174 1.246 -0.339
H 1.116 -0.372 1.463
Cl -3.436 -2.640 2.549
O -1.375 1.990 1.218
C -2.364 -2.052 1.321
H 0.012 -0.713 -1.383
C -1.379 -0.187 0.158
H -1.747 -4.019 0.695
H 0.539 0.374 3.762
H 1.685 -2.297 -1.847
H -2.140 1.657 -0.599
C -2.236 -0.680 1.140
C -0.663 -1.089 -0.629
C 0.926 -2.934 -2.300
H 0.393 -2.335 -3.038
H -0.940 3.689 -1.348